Bond dissociation enthalpies (computed, isolated molecules, 298.15 K, machine-learned potential, ±0.5 kcal/mol):

**NC1=CC(=O)C=CC1=O**

bond: radicals formed; bond dissociation enthalpy (kcal/mol)
- N-H: [NH]C1=CC(=O)C=CC1=O + hydrogen atom, [H]; 94.4
- C-N: amino radical, [NH2] + O=C1[C]=CC(=O)C=C1; 111.9
- C-H: NC1=CC(=O)C=[C]C1=O + hydrogen atom, [H]; 113.2
- C-H: NC1=CC(=O)[C]=CC1=O + hydrogen atom, [H]; 113.3
- C-H: NC1=[C]C(=O)C=CC1=O + hydrogen atom, [H]; 114.7

**NCC1=CC(=O)C=CC1=O**

- C-H: N[CH]C1=CC(=O)C=CC1=O + hydrogen atom, [H]; 69.9
- C-N: amino radical, [NH2] + [CH2]C1=CC(=O)C=CC1=O; 70.5
- C-C: [CH2]N + O=C1[C]=CC(=O)C=C1; 98.0
- N-H: [NH]CC1=CC(=O)C=CC1=O + hydrogen atom, [H]; 100.0
- C-H: NCC1=[C]C(=O)C=CC1=O + hydrogen atom, [H]; 112.7
- C-H: NCC1=CC(=O)C=[C]C1=O + hydrogen atom, [H]; 112.9
- C-H: NCC1=CC(=O)[C]=CC1=O + hydrogen atom, [H]; 113.1

**Nc1ccc(C2=CC(=O)C=CC2=O)cc1**

- N-H: [NH]c1ccc(C2=CC(=O)C=CC2=O)cc1 + hydrogen atom, [H]; 91.1
- C-N: amino radical, [NH2] + O=C1C=CC(=O)C(c2cc[c]cc2)=C1; 105.4
- C-H: Nc1c[c]c(C2=CC(=O)C=CC2=O)cc1 + hydrogen atom, [H]; 112.4
- C-H: Nc1ccc(C2=[C]C(=O)C=CC2=O)cc1 + hydrogen atom, [H]; 112.8
- C-H: Nc1ccc(C2=CC(=O)C=[C]C2=O)cc1 + hydrogen atom, [H]; 112.9
- C-H: Nc1ccc(C2=CC(=O)[C]=CC2=O)cc1 + hydrogen atom, [H]; 113.0
- C-H: Nc1[c]cc(C2=CC(=O)C=CC2=O)cc1 + hydrogen atom, [H]; 113.5
- C-C: Nc1cc[c]cc1 + O=C1[C]=CC(=O)C=C1; 119.9

**O=C1C=CC(=O)C(Br)=C1**

- C-Br: O=C1[C]=CC(=O)C=C1 + bromine atom, [Br]; 80.6
- C-H: O=C1C=[C]C(=O)C(Br)=C1 + hydrogen atom, [H]; 113.3
- C-H: O=C1[C]=CC(=O)C(Br)=C1 + hydrogen atom, [H]; 113.6
- C-H: O=C1[C]=C(Br)C(=O)C=C1 + hydrogen atom, [H]; 114.1